Enthalpies of homolysis (calculated, gas phase, 298.15 K, some bonds left out, ±0.5 kcal/mol)

N#CC1CC([N+](=O)[O-])CO1

bond: radicals formed, enthalpy of homolysis (kcal/mol)
C-N: N#CC1C[CH]CO1 + O=[N+][O-], 58.2
C-H: N#C[C]1CC([N+](=O)[O-])CO1 + [H], 86.8
C-H: N#CC1CC([N+](=O)[O-])[CH]O1 + [H], 93.7
C-H: N#CC1C[C]([N+](=O)[O-])CO1 + [H], 95.8
C-H: N#CC1[CH]C([N+](=O)[O-])CO1 + [H], 100.5
C-C: [C]#N + O=[N+]([O-])C1C[CH]OC1, 111.7

CC#CCOO

O-O: CC#CC[O] + [OH], 45.3
C-O: [CH2]C#CC + [O]O, 56.8
O-H: CC#CCO[O] + [H], 86.7
C-H: [CH2]C#CCOO + [H], 91.4
C-C: [CH3] + [C]#CCOO, 126.2

CC(=O)Nc1cc(NC(C)=O)on1

C-N: CC(=O)Nc1cc([NH])on1 + C[C]=O, 77.6
C-N: C[C]=O + CC(=O)Nc1cc([NH])no1, 86.2
C-C: [CH3] + CC(=O)Nc1cc(N[C]=O)no1, 89.2
C-C: CC(=O)Nc1cc(N[C]=O)on1 + [CH3], 89.9
N-H: CC(=O)[N]c1cc(NC(C)=O)no1 + [H], 93.3
C-H: [CH2]C(=O)Nc1cc(NC(C)=O)no1 + [H], 97.8
C-H: [CH2]C(=O)Nc1cc(NC(C)=O)on1 + [H], 99.2
N-H: CC(=O)[N]c1cc(NC(C)=O)on1 + [H], 101.7
C-N: CC([NH])=O + CC(=O)Nc1c[c]no1, 114.7
C-N: CC(=O)Nc1c[c]on1 + CC([NH])=O, 116.9
C-H: CC(=O)Nc1[c]c(NC(C)=O)on1 + [H], 122.2

OCCNC(=S)Nc1ccccc1

C-N: OCCN[C]=S + [NH]c1ccccc1, 77.8
C-C: [CH2]O + [CH2]NC(=S)Nc1ccccc1, 82.1
C-N: [CH2]CO + [NH]C(=S)Nc1ccccc1, 82.8
C-N: [NH]CCO + S=[C]Nc1ccccc1, 89.9
N-H: OCCNC(=S)[N]c1ccccc1 + [H], 90.5
C-H: O[CH]CNC(=S)Nc1ccccc1 + [H], 92.5
C-H: OC[CH]NC(=S)Nc1ccccc1 + [H], 94.1
C-N: [NH]C(=S)NCCO + [c]1ccccc1, 95.3
C-O: [OH] + [CH2]CNC(=S)Nc1ccccc1, 96.3
N-H: OCC[N]C(=S)Nc1ccccc1 + [H], 98.3
O-H: [O]CCNC(=S)Nc1ccccc1 + [H], 104.4
C-H: OCCNC(=S)Nc1[c]cccc1 + [H], 111.1
C-H: OCCNC(=S)Nc1c[c]ccc1 + [H], 112.7
C-H: OCCNC(=S)Nc1cc[c]cc1 + [H], 113.2